## Bond lengths and angles (computed, gas phase, atoms numbered as in the SMILES, hydrogens last)

### CO[C@H]1N[C@H]2CS[C@H](N(C)C)[C@H]2C[C@@H]1S(N)(=O)=O

bond: length (Å)
C1-O2: 1.417
O2-C3: 1.409
C3-N4: 1.444
N4-C5: 1.464
C5-C6: 1.527
C6-S7: 1.811
S7-C8: 1.877
C8-N9: 1.439
N9-C10: 1.452
N9-C11: 1.453
C8-C12: 1.529
C12-C13: 1.527
C13-C14: 1.526
C14-S15: 1.784
S15-N16: 1.649
S15=O17: 1.434
S15=O18: 1.428
C14-C3: 1.533
C12-C5: 1.536
C1-H19: 1.094
C1-H20: 1.089
C1-H21: 1.086
C3-H22: 1.096
N4-H23: 1.010
C5-H24: 1.089
C6-H25: 1.088
C6-H26: 1.087
C8-H27: 1.090
C10-H28: 1.098
C10-H29: 1.088
C10-H30: 1.088
C11-H31: 1.099
C11-H32: 1.088
C11-H33: 1.089
C12-H34: 1.091
C13-H35: 1.089
C13-H36: 1.093
C14-H37: 1.090
N16-H38: 1.010
N16-H39: 1.010

angle: value (degrees)
C1-O2-C3: 112.9
O2-C3-N4: 112.3
O2-C3-C14: 104.1
N4-C3-C14: 115.0
C3-N4-C5: 117.6
N4-C5-C6: 112.1
N4-C5-C12: 115.2
C6-C5-C12: 107.1
C5-C6-S7: 106.2
C6-S7-C8: 94.9
S7-C8-N9: 115.0
S7-C8-C12: 105.5
N9-C8-C12: 114.3
C8-N9-C10: 115.4

### NC(=O)C1CCN(Br)CC1

bond: length (Å)
N1-C2: 1.359
C2=O3: 1.216
C2-C4: 1.517
C4-C5: 1.528
C5-C6: 1.521
C6-N7: 1.466
N7-Br8: 1.900
N7-C9: 1.466
C9-C10: 1.522
C10-C4: 1.528
N1-H11: 1.000
N1-H12: 1.003
C4-H13: 1.095
C5-H14: 1.090
C5-H15: 1.091
C6-H16: 1.099
C6-H17: 1.088
C9-H18: 1.088
C9-H19: 1.099
C10-H20: 1.091
C10-H21: 1.090

angle: value (degrees)
N1-C2-O3: 122.2
N1-C2-C4: 115.8
O3-C2-C4: 121.9
C2-C4-C5: 109.8
C2-C4-C10: 110.0
C5-C4-C10: 109.2
C4-C5-C6: 110.8
C5-C6-N7: 108.5
C6-N7-Br8: 108.0
C6-N7-C9: 110.4
Br8-N7-C9: 107.9
N7-C9-C10: 108.6
C9-C10-C4: 110.8

### C[S@](=O)CC[C@H]([SiH3])Br

bond: length (Å)
C1-S2: 1.793
S2=O3: 1.485
S2-C4: 1.807
C4-C5: 1.522
C5-C6: 1.521
C6-Si7: 1.882
C6-Br8: 1.968
C1-H9: 1.087
C1-H10: 1.088
C1-H11: 1.089
C4-H12: 1.091
C4-H13: 1.091
C5-H14: 1.091
C5-H15: 1.094
C6-H16: 1.090
Si7-H17: 1.477
Si7-H18: 1.472
Si7-H19: 1.474

angle: value (degrees)
C1-S2-O3: 107.3
C1-S2-C4: 95.9
O3-S2-C4: 106.0
S2-C4-C5: 109.8
C4-C5-C6: 115.0
C5-C6-Si7: 113.5
C5-C6-Br8: 110.7
Si7-C6-Br8: 106.3